Heats of reaction, calculated (isolated molecules, 298.15 K, ±3 kJ/mol)

reaction,type,reaction enthalpy (kJ/mol),Gibbs energy of reaction (kJ/mol)
C[Si](C)(C)N=CC=Cc1cccs1 + chlorine (ClCl) → C[Si](C)(CCl)N=CC=Cc1cccs1 + hydrogen chloride (Cl),chlorination of a saturated carbon,-112,-108